Calculated bonds broken and formed (isolated molecules, 298.15 K, bond dissociation enthalpies in kJ/mol, machine-learned potential, ±2 kJ/mol)

SC1CC(Cl)CN1 + CCl -> C + SC1CC(Cl)C(Cl)N1; broken H-C in SC1CC(Cl)CN1 362.5, C-Cl in CCl 349.7; formed H-C in C 438.0, C-Cl in SC1CC(Cl)C(Cl)N1 317.9; ΔH 712.2 - 755.9 = -43.7 kJ/mol